## Conformers of O=C(CF)CF (computed, isolated molecules, atoms numbered as in the SMILES, hydrogens last, machine-learned potential, ±0.4 kJ/mol)

| conformer | shape | energy above the lowest (kJ/mol) |
| --- | --- | --- |
| 1 | O1-C2-C3-F4 180°; O1-C2-C5-F6 0° | 0.0 |
| 2 | O1-C2-C3-F4 141°; O1-C2-C5-F6 141° | 4.1 |
| 3 | O1-C2-C3-F4 -1°; O1-C2-C5-F6 0° | 13.3 |